**Bond dissociation enthalpies, computed (isolated molecules, 298.15 K, some bonds left out, from a machine-learned potential, ±0.02 eV)**

**Nc1nccc(NO)n1**

bond: radicals formed | bond dissociation enthalpy (eV)
- C-H: Nc1nc[c]c(NO)n1 + [H] (hydrogen atom) | 5.070
- C-N: [NH2] (amino radical) + ONc1ccn[c]n1 | 4.819
- C-H: Nc1n[c]cc(NO)n1 + [H] (hydrogen atom) | 4.645
- N-H: [NH]c1nccc(NO)n1 + [H] (hydrogen atom) | 4.509
- C-N: Nc1n[c]ccn1 + [NH]O | 3.721
- N-H: Nc1nccc([N]O)n1 + [H] (hydrogen atom) | 3.377
- O-H: Nc1nccc(N[O])n1 + [H] (hydrogen atom) | 3.193
- N-O: [NH]c1ccnc(N)n1 + [OH] (hydroxyl radical) | 2.488

**Nc1ncccc1NO**

- C-H: Nc1ncc[c]c1NO + [H] (hydrogen atom) | 4.951
- C-H: Nc1nc[c]cc1NO + [H] (hydrogen atom) | 4.946
- C-H: Nc1n[c]ccc1NO + [H] (hydrogen atom) | 4.722
- C-N: [NH2] (amino radical) + ONc1[c]nccc1 | 4.550
- N-H: [NH]c1ncccc1NO + [H] (hydrogen atom) | 3.759
- C-N: Nc1[c]cccn1 + [NH]O | 3.690
- N-H: Nc1ncccc1[N]O + [H] (hydrogen atom) | 3.106
- O-H: Nc1ncccc1N[O] + [H] (hydrogen atom) | 3.083
- N-O: [NH]c1cccnc1N + [OH] (hydroxyl radical) | 1.914

**Nc1nccnc1Cl**

- C-H: Nc1nc[c]nc1Cl + [H] (hydrogen atom) | 4.789
- C-H: Nc1n[c]cnc1Cl + [H] (hydrogen atom) | 4.722
- C-N: [NH2] (amino radical) + Clc1[c]nccn1 | 4.696
- N-H: [NH]c1nccnc1Cl + [H] (hydrogen atom) | 4.263
- C-Cl: Nc1[c]nccn1 + [Cl] (chlorine atom) | 4.003

**Nc1ncn[nH]1**

- C-H: Nc1n[c]n[nH]1 + [H] (hydrogen atom) | 5.133
- C-N: [NH2] (amino radical) + [c]1ncn[nH]1 | 4.875
- N-H: NC1=NC=N[N]1 + [H] (hydrogen atom) | 3.987
- N-H: [NH]c1ncn[nH]1 + [H] (hydrogen atom) | 3.907

**Nc1ncnc(NO)n1**

- C-N: [NH2] (amino radical) + ONc1n[c]ncn1 | 4.965
- N-H: [NH]c1ncnc(NO)n1 + [H] (hydrogen atom) | 4.777
- C-H: Nc1n[c]nc(NO)n1 + [H] (hydrogen atom) | 4.685
- C-N: Nc1n[c]ncn1 + [NH]O | 3.894
- N-H: Nc1ncnc([N]O)n1 + [H] (hydrogen atom) | 3.578
- O-H: Nc1ncnc(N[O])n1 + [H] (hydrogen atom) | 3.368
- N-O: [NH]c1ncnc(N)n1 + [OH] (hydroxyl radical) | 2.817

**Nc1ncncc1NO**

- C-H: Nc1n[c]ncc1NO + [H] (hydrogen atom) | 4.737
- C-H: Nc1ncn[c]c1NO + [H] (hydrogen atom) | 4.667
- C-N: [NH2] (amino radical) + ONc1[c]ncnc1 | 4.625
- C-N: Nc1[c]cncn1 + [NH]O | 3.670
- N-H: Nc1ncncc1[N]O + [H] (hydrogen atom) | 3.121
- O-H: Nc1ncncc1N[O] + [H] (hydrogen atom) | 3.056
- N-O: [NH]c1cncnc1N + [OH] (hydroxyl radical) | 1.926